## Effects of one substituent (computed, gas phase)

### Length of the C-C bond

substituent: molecule, length of the C-C bond (Å)
amino: CC(=O)C#CCN, 1.469
H: CC#CC(C)=O, 1.457
4-aminophenyl: CC(=O)C#CCc1ccc(N)cc1, 1.461
tert-butyl: CC(=O)C#CCC(C)(C)C, 1.459
ethyl: CCCC#CC(C)=O, 1.460
difluoromethyl: CC(=O)C#CCC(F)F, 1.458
propargyl: C#CCCC#CC(C)=O, 1.458

### Length of the C=O bond

substituent: molecule, length of the C=O bond (Å)
H: CNC(=O)NCNC(C)=O, 1.221
carbamoyl: CC(=O)NCNC(=O)NCC(N)=O, 1.229
ethynyl: C#CCNC(=O)NCNC(C)=O, 1.221
nitro: CC(=O)NCNC(=O)NC[N+](=O)[O-], 1.216
cyano: CC(=O)NCNC(=O)NCC#N, 1.218
carboxy: CC(=O)NCNC(=O)NCC(=O)O, 1.220
methylthio: CSCNC(=O)NCNC(C)=O, 1.221
methyl: CCNC(=O)NCNC(C)=O, 1.222
mercapto: CC(=O)NCNC(=O)NCS, 1.222
formyl: CC(=O)NCNC(=O)NCC=O, 1.222
tert-butyl: CC(=O)NCNC(=O)NCC(C)(C)C, 1.222
acetyl: CC(=O)CNC(=O)NCNC(C)=O, 1.220
aminomethyl: CC(=O)NCNC(=O)NCCN, 1.222
phenyl: CC(=O)NCNC(=O)NCc1ccccc1, 1.223
amino: CC(=O)NCNC(=O)NCN, 1.223
trifluoromethyl: CC(=O)NCNC(=O)NCC(F)(F)F, 1.219
acetoxy: CC(=O)NCNC(=O)NCOC(C)=O, 1.219
cyclopropyl: CC(=O)NCNC(=O)NCC1CC1, 1.221
hydroxymethyl: CC(=O)NCNC(=O)NCCO, 1.228
dimethylamino: CC(=O)NCNC(=O)NCN(C)C, 1.222

### Length of the N:N bond

substituent: molecule, length of the N:N bond (Å)
ethyl: CCc1cc(C=O)[nH]n1, 1.335
H: O=Cc1ccn[nH]1, 1.333
methoxycarbonyl: COC(=O)c1cc(C=O)[nH]n1, 1.326
ethynyl: C#Cc1cc(C=O)[nH]n1, 1.329
formyl: O=Cc1cc(C=O)[nH]n1, 1.325
bromo: O=Cc1cc(Br)n[nH]1, 1.336
trifluoromethyl: O=Cc1cc(C(F)(F)F)n[nH]1, 1.327
acetamido: CC(=O)Nc1cc(C=O)[nH]n1, 1.337
carbamoyl: NC(=O)c1cc(C=O)[nH]n1, 1.328
cyclopropyl: O=Cc1cc(C2CC2)n[nH]1, 1.335
methylthio: CSc1cc(C=O)[nH]n1, 1.341
chloro: O=Cc1cc(Cl)n[nH]1, 1.335
aminomethyl: NCc1cc(C=O)[nH]n1, 1.335
acetyl: CC(=O)c1cc(C=O)[nH]n1, 1.327
hydroxy: O=Cc1cc(O)n[nH]1, 1.343
vinyl: C=Cc1cc(C=O)[nH]n1, 1.332
methoxy: COc1cc(C=O)[nH]n1, 1.344
nitro: O=Cc1cc([N+](=O)[O-])n[nH]1, 1.326
acetoxy: CC(=O)Oc1cc(C=O)[nH]n1, 1.335
hydroxymethyl: O=Cc1cc(CO)n[nH]1, 1.334